Geometry, computed (gas phase, Å, at the energy minimum)

57
C18H33N3O2S
C 0.133 0.378 -4.329
H 2.198 0.773 -0.164
H 1.253 2.064 -5.049
C -1.164 -0.776 1.878
S 2.537 -1.761 0.780
H -4.632 -0.958 3.608
H 0.018 -1.971 -3.398
C 2.308 -1.270 -0.931
C -3.479 0.144 2.150
H -3.322 -0.026 4.300
H -2.073 2.489 2.624
H 0.222 -0.161 -5.275
H -1.553 1.290 3.788
H -0.500 2.237 -5.222
H 3.215 -1.680 -1.382
H 0.268 0.023 0.548
H 3.225 0.581 -1.551
H 1.193 -3.051 -1.407
H -0.866 0.184 -3.929
H 1.886 0.841 2.243
H -0.993 -0.908 4.038
H -4.080 1.055 2.206
H 0.192 3.565 -3.428
C 0.288 -0.420 1.551
O 3.424 -0.811 1.373
H 0.383 2.644 3.109
C 0.995 -1.640 -3.039
C 0.850 0.627 2.503
C 1.147 0.698 -2.055
H 1.188 2.772 -1.471
H 2.164 0.020 -3.781
H 0.860 0.226 3.519
C 1.172 -0.135 -3.336
H 2.251 2.365 -2.828
N 0.176 2.565 -3.281
H 0.554 -2.491 1.342
H 0.067 2.308 1.417
C -2.026 0.495 1.827
H -1.523 -1.449 1.086
C -0.005 1.888 2.427
H -3.084 -2.504 2.795
C 1.104 -1.974 -1.549
H -3.888 -0.460 1.334
H -0.778 -2.439 3.227
H 1.739 -2.215 -3.591
O 2.846 -3.157 0.775
C 2.273 0.262 -1.124
N -2.753 -1.839 3.485
H -1.984 0.882 0.802
H 0.176 0.555 -1.568
C -1.357 -1.516 3.208
H 0.194 -1.654 -1.036
N 1.088 -1.655 1.539
C 0.285 1.872 -4.560
C -1.467 1.589 2.741
C 1.258 2.179 -2.385
C -3.599 -0.651 3.448
SMILES: O=S(=O)(N[C@@H]1CCC[C@@H]2CCNC[C@@H]21)[C@H]1CC[C@H]2CCNC[C@@H]2C1